Electron affinities of radicals, calculated (isolated molecules, 298.15 K, from a machine-learned potential, ±0.6 kcal/mol):

| radical | anion | electron affinity (kcal/mol) |
| --- | --- | --- |
| [CH2]C(=O)Nc1nc2ccc(C=C)cc2[nH]1 | C=Cc1ccc2nc(NC([CH2-])=O)[nH]c2c1 | 60.0 |
| [CH2]S(=O)(=O)c1nc2ccc(C=C)cc2[nH]1 | C=Cc1ccc2nc(S([CH2-])(=O)=O)[nH]c2c1 | 65.4 |
| C=Cc1ccc2c(c1)[N]C(SC)=N2 | C=Cc1ccc2nc(SC)[n-]c2c1 | 70.9 |
| C=Cc1ccc2c(c1)[N]C=N2 | C=Cc1ccc2nc[n-]c2c1 | 72.9 |
| C=Cc1ccc2nc([N]C(C)=O)[nH]c2c1 | C=Cc1ccc2nc([N-]C(C)=O)[nH]c2c1 | 73.3 |
| C=Cc1ccc2c(c1)[N]C(NC(C)=O)=N2 | C=Cc1ccc2nc(NC(C)=O)[n-]c2c1 | 74.3 |
| C=CC1=Nc2ccc(Br)cc2[N]1 | C=Cc1nc2ccc(Br)cc2[n-]1 | 77.2 |
| C=Cc1ccc2c(c1)[N]C(S(C)(=O)=O)=N2 | C=Cc1ccc2nc(S(C)(=O)=O)[n-]c2c1 | 88.8 |
| C=Cc1ccc2c(c1)[N]C([N+](=O)[O-])=N2 | C=Cc1ccc2nc([N+](=O)[O-])[n-]c2c1 | 90.6 |